Reaction enthalpies from bond strengths (computed, gas phase, 298.15 K, bond dissociation enthalpies in kJ/mol, machine-learned potential, ±1.8 kJ/mol)

C=NCCC#N + methane, C -> C=NCCC + hydrogen cyanide, C#N: ΔH 41 kJ/mol
  broken: C-C in C=NCCC#N 509, C-H in methane, C 438
  formed: C-C in C=NCCC 378, C-H in hydrogen cyanide, C#N 528